Calculated bond dissociation enthalpy by substituent (gas phase, 298.15 K, ±0.02 eV)

substituent: molecule | product | bond dissociation enthalpy (eV)
- benzyl: COC(=O)CC(N)CCc1ccccc1 | COC(=O)[CH]C(N)CCc1ccccc1 + [H] | 4.118
- methoxy: COCC(N)CC(=O)OC | COCC(N)[CH]C(=O)OC + [H] | 4.134
- dimethylamino: COC(=O)CC(N)CN(C)C | COC(=O)[CH]C(N)CN(C)C + [H] | 4.137
- ethynyl: C#CCC(N)CC(=O)OC | C#CCC(N)[CH]C(=O)OC + [H] | 4.139
- amino: COC(=O)CC(N)CN | COC(=O)[CH]C(N)CN + [H] | 4.140
- H: COC(=O)CC(C)N | COC(=O)[CH]C(C)N + [H] | 4.144
- carbamoyl: COC(=O)CC(N)CC(N)=O | COC(=O)[CH]C(N)CC(N)=O + [H] | 4.150
- methylsulfonyl: COC(=O)CC(N)CS(C)(=O)=O | COC(=O)[CH]C(N)CS(C)(=O)=O + [H] | 4.153
- methyl: CCC(N)CC(=O)OC | CCC(N)[CH]C(=O)OC + [H] | 4.164
- phenyl: COC(=O)CC(N)Cc1ccccc1 | COC(=O)[CH]C(N)Cc1ccccc1 + [H] | 4.173
- methylthio: COC(=O)CC(N)CSC | COC(=O)[CH]C(N)CSC + [H] | 4.175
- cyano: COC(=O)CC(N)CC#N | COC(=O)[CH]C(N)CC#N + [H] | 4.226